## Reaction enthalpies from bond strengths, calculated (gas phase, 298.15 K, bond dissociation enthalpies in kcal/mol, ±0.6 kcal/mol)

C=CC=C(C(=O)C#N)c1ccc(N)cc1 + chloromethane (CCl) -> Cc1ccc(N)cc1 + C=CC=C(Cl)C(=O)C#N: ΔH 3.3 kcal/mol
  broken: C-C in C=CC=C(C(=O)C#N)c1ccc(N)cc1 118.9, C-Cl in chloromethane (CCl) 83.6
  formed: C-C in Cc1ccc(N)cc1 103.5, C-Cl in C=CC=C(Cl)C(=O)C#N 95.7